# Proton affinities (calculated, isolated molecules, 298.15 K, ±2 kJ/mol)

## c1ncc2nnoc2n1

| ion formed | atom | proton affinity (kJ/mol) |
| --- | --- | --- |
| c1ncc2[nH+]noc2n1 | N | 756 |
| c1ncc2n[nH+]oc2n1 | N | 738 |

## c1ncc2nnsc2n1

| ion formed | atom | proton affinity (kJ/mol) |
| --- | --- | --- |
| c1nc2snnc2c[nH+]1 | N | 860 |
| c1ncc2nnsc2[nH+]1 | N | 841 |
| c1ncc2[nH+]nsc2n1 | N | 825 |
| c1ncc2n[nH+]sc2n1 | N | 812 |

## c1ncc2nocc2n1

| ion formed | atom | proton affinity (kJ/mol) |
| --- | --- | --- |
| c1nc2conc2c[nH+]1 | N | 864 |
| c1ncc2nocc2[nH+]1 | N | 855 |
| c1ncc2[nH+]occ2n1 | N | 823 |

## c1ncc2nonc2n1

| ion formed | atom | proton affinity (kJ/mol) |
| --- | --- | --- |
| c1nc2nonc2c[nH+]1 | N | 822 |
| c1ncc2nonc2[nH+]1 | N | 821 |
| c1ncc2no[nH+]c2n1 | N | 776 |
| c1ncc2[nH+]onc2n1 | N | 752 |

## c1ncc2nscc2n1

| ion formed | atom | proton affinity (kJ/mol) |
| --- | --- | --- |
| c1nc2csnc2c[nH+]1 | N | 896 |
| c1ncc2nscc2[nH+]1 | N | 887 |
| c1ncc2[nH+]scc2n1 | N | 849 |

## c1ncc2nsnc2n1

| ion formed | atom | proton affinity (kJ/mol) |
| --- | --- | --- |
| c1ncc2nsnc2[nH+]1 | N | 870 |
| c1nc2nsnc2c[nH+]1 | N | 869 |
| c1ncc2ns[nH+]c2n1 | N | 819 |
| c1ncc2[nH+]snc2n1 | N | 795 |

## c1ncc2ocnc2n1

| ion formed | atom | proton affinity (kJ/mol) |
| --- | --- | --- |
| c1nc2ncoc2c[nH+]1 | N | 882 |
| c1ncc2ocnc2[nH+]1 | N | 881 |
| c1ncc2oc[nH+]c2n1 | N | 846 |

## c1ncc2oncc2n1

| ion formed | atom | proton affinity (kJ/mol) |
| --- | --- | --- |
| c1nc2cnoc2c[nH+]1 | N | 864 |
| c1ncc2oncc2[nH+]1 | N | 852 |
| c1ncc2o[nH+]cc2n1 | N | 805 |